Computed reaction thermochemistry (isolated molecules, 298.15 K, ±4 kJ/mol):

reaction	reaction enthalpy (kJ/mol)
C=CCC(O)C=CC(=O)c1ccc(C)cc1 + [H][H] = C=CCC(O)C=CC(O)c1ccc(C)cc1	-38.6
C=CCC(O)C=CC(=O)c1ccc(C)cc1 + ClCl = C=CCC(O)C=CC(=O)c1ccc(C)c(Cl)c1 + Cl	-121.7
C=CCC(O)C=CC(=O)c1ccc(C)cc1 = C=CC=CC=CC(=O)c1ccc(C)cc1 + O	4.2
C=CCC(O)C=CC(=O)c1ccc(C)cc1 + ClCl = C=CC(Cl)C(O)C=CC(=O)c1ccc(C)cc1 + Cl	-125.7
C=CCC(O)C=CC(=O)c1ccc(C)cc1 + O[N+](=O)[O-] = C=CCC(O)C=CC(=O)c1ccc(C)c([N+](=O)[O-])c1 + O	-120.7
C=CCC(O)C=CC(=O)c1ccc(C)cc1 + C#N = C=CCC(O)C=CC(O)(C#N)c1ccc(C)cc1	-24.1
C=CCC(O)C=CC(=O)c1ccc(C)cc1 + C = C=CCCO + CC=CC(=O)c1ccc(C)cc1	22.3
C=CCC(O)C=CC(=O)c1ccc(C)cc1 + Cl = C=CCC(O)C(Cl)CC(=O)c1ccc(C)cc1	-62.1